Heats of reaction, calculated (isolated molecules, 298.15 K, ±0.5 to 1 kcal/mol):

{"reaction": "CC(C)C1CC(Cc2ccccc2)CO1 + methane, C → CC1CC(Cc2ccccc2)CO1 + propane, CCC", "delta_h_kcal_per_mol": 4.6}
{"reaction": "CC(C)C1CC(Cc2ccccc2)CO1 + methane, C → CC1COC(C(C)C)C1 + toluene, Cc1ccccc1", "delta_h_kcal_per_mol": 3.2}
{"reaction": "CC(C)C1CC(Cc2ccccc2)CO1 + nitric acid, O[N+](=O)[O-] → CC(C)C1CC(Cc2ccccc2[N+](=O)[O-])CO1 + water, O", "delta_h_kcal_per_mol": -28.2}
{"reaction": "CC(C)C1CC(Cc2ccccc2)CO1 + chlorine, ClCl → CC(CCl)C1CC(Cc2ccccc2)CO1 + hydrogen chloride, Cl", "delta_h_kcal_per_mol": -29.1}
{"reaction": "CC(=O)NC1CCCC(S(C)(=O)=O)O1 + methane, C → ethane, CC + CS(=O)(=O)C1CCCC(NC=O)O1", "delta_h_kcal_per_mol": 8.5}
{"reaction": "CC(=O)NC1CCCC(S(C)(=O)=O)O1 + chlorine, ClCl → CC(=O)NC1CCC(Cl)C(S(C)(=O)=O)O1 + hydrogen chloride, Cl", "delta_h_kcal_per_mol": -22.7}
{"reaction": "CC(=O)NC1CCCC(S(C)(=O)=O)O1 + water, O → acetic acid, CC(=O)O + CS(=O)(=O)C1CCCC(N)O1", "delta_h_kcal_per_mol": 3.0}
{"reaction": "CC(=O)NC1CCCC(S(C)(=O)=O)O1 + chlorine, ClCl → CC(=O)NC1CCCC(Cl)(S(C)(=O)=O)O1 + hydrogen chloride, Cl", "delta_h_kcal_per_mol": -29.8}
{"reaction": "C=CC1CC(S(C)(=O)=O)CCC1=O + methylamine, CN → C=CC1CC(S(C)(=O)=O)CCC1=NC + water, O", "delta_h_kcal_per_mol": -0.9}
{"reaction": "C=CC1CC(S(C)(=O)=O)CCC1=O + methanol, CO → C=CC1CC(S(C)(=O)=O)CCC1(O)OC", "delta_h_kcal_per_mol": -13.9}
{"reaction": "C=CC1CC(S(C)(=O)=O)CCC1=O + hydrogen, [H][H] → C=CC1CC(S(C)(=O)=O)CCC1O", "delta_h_kcal_per_mol": -18.4}
{"reaction": "C=CC1CC(S(C)(=O)=O)CCC1=O + hydroxylamine, NO → C=CC1CC(S(C)(=O)=O)CCC1=NO + water, O", "delta_h_kcal_per_mol": -11.4}
{"reaction": "COCn1ccnn1 + nitric acid, O[N+](=O)[O-] → COCn1cc([N+](=O)[O-])nn1 + water, O", "delta_h_kcal_per_mol": -24.1}
{"reaction": "COCn1ccnn1 + chlorine, ClCl → COC(Cl)n1ccnn1 + hydrogen chloride, Cl", "delta_h_kcal_per_mol": -28.6}
{"reaction": "COCn1ccnn1 + nitric acid, O[N+](=O)[O-] → COCn1nncc1[N+](=O)[O-] + water, O", "delta_h_kcal_per_mol": -21.0}
{"reaction": "COCn1ccnn1 + chlorine, ClCl → COCn1nncc1Cl + hydrogen chloride, Cl", "delta_h_kcal_per_mol": -24.5}
{"reaction": "Oc1c[nH]c2cc(Br)ccc12 + chlorine, ClCl → Oc1c[nH]c2c(Cl)c(Br)ccc12 + hydrogen chloride, Cl", "delta_h_kcal_per_mol": -28.6}
{"reaction": "Oc1c[nH]c2cc(Br)ccc12 + chlorine, ClCl → Oc1c[nH]c2cc(Br)c(Cl)cc12 + hydrogen chloride, Cl", "delta_h_kcal_per_mol": -26.7}
{"reaction": "Oc1c[nH]c2cc(Br)ccc12 + hydrogen chloride, Cl → Oc1c[nH]c2cc(Cl)ccc12 + hydrogen bromide, Br", "delta_h_kcal_per_mol": 1.1}
{"reaction": "Oc1c[nH]c2cc(Br)ccc12 + nitric acid, O[N+](=O)[O-] → O=[N+]([O-])c1cc2c(O)c[nH]c2cc1Br + water, O", "delta_h_kcal_per_mol": -24.2}
{"reaction": "NC1CN(C2CC2)CCO1 + chlorine, ClCl → NC1CN(C2(Cl)CC2)CCO1 + hydrogen chloride, Cl", "delta_h_kcal_per_mol": -33.2}
{"reaction": "NC1CN(C2CC2)CCO1 + hydrogen, [H][H] → CCCN1CCOC(N)C1", "delta_h_kcal_per_mol": -34.5}
{"reaction": "NC1CN(C2CC2)CCO1 + chlorine, ClCl → NC1CN(C2CC2)CC(Cl)O1 + hydrogen chloride, Cl", "delta_h_kcal_per_mol": -31.7}
{"reaction": "NC1CN(C2CC2)CCO1 + hydrogen, [H][H] → CC(C)N1CCOC(N)C1", "delta_h_kcal_per_mol": -35.2}
{"reaction": "CSC1CC(F)CCC1=O + hydrogen, [H][H] → CSC1CC(F)CCC1O", "delta_h_kcal_per_mol": -17.3}
{"reaction": "CSC1CC(F)CCC1=O + methylamine, CN → CN=C1CCC(F)CC1SC + water, O", "delta_h_kcal_per_mol": -0.2}
{"reaction": "CSC1CC(F)CCC1=O + hydroxylamine, NO → CSC1CC(F)CCC1=NO + water, O", "delta_h_kcal_per_mol": -11.7}
{"reaction": "CSC1CC(F)CCC1=O + chlorine, ClCl → CSC1CC(F)C(Cl)CC1=O + hydrogen chloride, Cl", "delta_h_kcal_per_mol": -27.7}
{"reaction": "CC(C)c1cnc(C2CC2)nc1 + methane, C → propane, CCC + Cc1cnc(C2CC2)nc1", "delta_h_kcal_per_mol": 3.8}
{"reaction": "CC(C)c1cnc(C2CC2)nc1 + hydrogen, [H][H] → CC(C)c1cnc(C(C)C)nc1", "delta_h_kcal_per_mol": -35.4}
{"reaction": "CC(C)c1cnc(C2CC2)nc1 + hydrogen, [H][H] → CCCc1ncc(C(C)C)cn1", "delta_h_kcal_per_mol": -34.0}
{"reaction": "CC(C)c1cnc(C2CC2)nc1 + chlorine, ClCl → CC(C)c1cnc(C2(Cl)CC2)nc1 + hydrogen chloride, Cl", "delta_h_kcal_per_mol": -23.7}
{"reaction": "O=C(O)c1cccc(S(=O)(=O)NCC2CC2)c1 + methylamine, CN → CNC(=O)c1cccc(S(=O)(=O)NCC2CC2)c1 + water, O", "delta_h_kcal_per_mol": -6.0}
{"reaction": "O=C(O)c1cccc(S(=O)(=O)NCC2CC2)c1 + chlorine, ClCl → O=C(O)c1cccc(S(=O)(=O)NCC2(Cl)CC2)c1 + hydrogen chloride, Cl", "delta_h_kcal_per_mol": -29.7}
{"reaction": "O=C(O)c1cccc(S(=O)(=O)NCC2CC2)c1 + nitric acid, O[N+](=O)[O-] → O=C(O)c1cc(S(=O)(=O)NCC2CC2)ccc1[N+](=O)[O-] + water, O", "delta_h_kcal_per_mol": -20.5}
{"reaction": "O=C(O)c1cccc(S(=O)(=O)NCC2CC2)c1 + methane, C → Cc1cccc(S(=O)(=O)NCC2CC2)c1 + formic acid, O=CO", "delta_h_kcal_per_mol": 8.8}
{"reaction": "CN(C)c1cc2ccc(C3CC3)cc2o1 + chlorine, ClCl → CN(C)c1oc2cc(C3CC3)ccc2c1Cl + hydrogen chloride, Cl", "delta_h_kcal_per_mol": -23.9}
{"reaction": "CN(C)c1cc2ccc(C3CC3)cc2o1 + chlorine, ClCl → CN(C)c1cc2ccc(C3CC3Cl)cc2o1 + hydrogen chloride, Cl", "delta_h_kcal_per_mol": -28.5}
{"reaction": "CN(C)c1cc2ccc(C3CC3)cc2o1 + hydrogen, [H][H] → CCCc1ccc2cc(N(C)C)oc2c1", "delta_h_kcal_per_mol": -35.8}
{"reaction": "CN(C)c1cc2ccc(C3CC3)cc2o1 + chlorine, ClCl → CN(C)c1cc2cc(Cl)c(C3CC3)cc2o1 + hydrogen chloride, Cl", "delta_h_kcal_per_mol": -29.1}
{"reaction": "C=C(O)CC#N + bromine, BrBr → N#CCC(O)(Br)CBr", "delta_h_kcal_per_mol": -25.2}
{"reaction": "C=C(O)CC#N + water, O → N#CCC(O)CO", "delta_h_kcal_per_mol": -6.4}
{"reaction": "C=C(O)CC#N + methane, C → hydrogen cyanide, C#N + C=C(O)CC", "delta_h_kcal_per_mol": 8.2}
{"reaction": "C=C(O)CC#N + chlorine, ClCl → C=C(O)C(Cl)C#N + hydrogen chloride, Cl", "delta_h_kcal_per_mol": -21.1}